Conformers, computed (gas phase, atoms numbered as in the SMILES, hydrogens last, ±0.4 kJ/mol):

CS(=O)(=O)/C=C/[C@@H]1O[C@H]2[C@@H](SC[C@@H]2NO)[C@@H]1CC(=O)c1cnoc1:

conformer,shape,energy above the lowest (kJ/mol)
1,C1-S2-C5-C6 112°; C5-C6-C7-O8 13°; C12-C13-N14-O15 74°; C13-N14-O15-H37 -128°; C10-C16-C17-C18 -179°,0.0
2,C1-S2-C5-C6 -115°; C5-C6-C7-O8 -139°; C12-C13-N14-O15 73°; C13-N14-O15-H37 -128°; C10-C16-C17-C18 -178°,0.6
3,C1-S2-C5-C6 113°; C5-C6-C7-O8 12°; C12-C13-N14-O15 74°; C13-N14-O15-H37 -128°; C10-C16-C17-C18 -180°,2.3
4,C1-S2-C5-C6 116°; C5-C6-C7-O8 12°; C12-C13-N14-O15 73°; C13-N14-O15-H37 -127°; C10-C16-C17-C18 68°,9.0

CS(=O)(=O)/C=C/[C@@H]1O[C@H]2[C@H](SC[C@@H]2NO)[C@H]1CC(=O)c1cnoc1:

conformer,shape,energy above the lowest (kJ/mol)
1,C1-S2-C5-C6 114°; C5-C6-C7-O8 7°; C12-C13-N14-O15 -172°; C13-N14-O15-H37 -122°; C10-C16-C17-C18 -61°,0.0
2,C1-S2-C5-C6 121°; C5-C6-C7-O8 -19°; C12-C13-N14-O15 164°; C13-N14-O15-H37 133°; C10-C16-C17-C18 -71°,8.2
3,C1-S2-C5-C6 114°; C5-C6-C7-O8 8°; C12-C13-N14-O15 -52°; C13-N14-O15-H37 -126°; C10-C16-C17-C18 56°,9.6
4,C1-S2-C5-C6 100°; C5-C6-C7-O8 -131°; C12-C13-N14-O15 75°; C13-N14-O15-H37 -128°; C10-C16-C17-C18 -165°,10.0
5,C1-S2-C5-C6 115°; C5-C6-C7-O8 8°; C12-C13-N14-O15 -52°; C13-N14-O15-H37 -125°; C10-C16-C17-C18 60°,13.9

CC(=O)NCNC(=O)Cc1ccc(Cl)cc1:

conformer,shape,energy above the lowest (kJ/mol)
1,C1-C2-N4-C5 168°; C2-N4-C5-N6 -61°; N4-C5-N6-C7 -67°; C5-N6-C7-O8 -20°; N6-C7-C9-C10 -88°,0.0
2,C1-C2-N4-C5 173°; C2-N4-C5-N6 -67°; N4-C5-N6-C7 -67°; C5-N6-C7-O8 -9°; N6-C7-C9-C10 4°,3.8
3,C1-C2-N4-C5 -173°; C2-N4-C5-N6 66°; N4-C5-N6-C7 69°; C5-N6-C7-O8 12°; N6-C7-C9-C10 48°,5.4
4,C1-C2-N4-C5 -175°; C2-N4-C5-N6 67°; N4-C5-N6-C7 84°; C5-N6-C7-O8 -165°; N6-C7-C9-C10 -76°,14.5